Conformers (calculated, isolated molecules, atoms numbered as in the SMILES, hydrogens last, machine-learned potential, ±0.4 kJ/mol)

**N#Cc1cccc(C(=O)CF)c1**

conformer: shape | relative energy (kJ/mol)
1: C6-C7-C8-O9 -14°; C7-C8-C10-F11 -40° | 0.0
2: C6-C7-C8-O9 163°; C7-C8-C10-F11 -39° | 0.6
3: C6-C7-C8-O9 -179°; C7-C8-C10-F11 180° | 3.8

**COC(=O)c1csc(S)n1**

1: C1-O2-C3-O4 0°; O2-C3-C5-C6 179°; S7-C8-S9-H15 180° | 0.0
2: C1-O2-C3-O4 0°; O2-C3-C5-C6 -179°; S7-C8-S9-H15 1° | 1.9
3: C1-O2-C3-O4 0°; O2-C3-C5-C6 -1°; S7-C8-S9-H15 179° | 2.3
4: C1-O2-C3-O4 0°; O2-C3-C5-C6 1°; S7-C8-S9-H15 -1° | 5.0

**COC(=O)CNCBr**

1: C1-O2-C3-O4 1°; O2-C3-C5-N6 -165°; C3-C5-N6-C7 -165°; C5-N6-C7-Br8 63° | 0.0
2: C1-O2-C3-O4 -1°; O2-C3-C5-N6 173°; C3-C5-N6-C7 71°; C5-N6-C7-Br8 62° | 5.4
3: C1-O2-C3-O4 -1°; O2-C3-C5-N6 -34°; C3-C5-N6-C7 180°; C5-N6-C7-Br8 -63° | 6.8

**Cc1ccc(CC(=O)N(C)COC(F)(F)F)cc1**

1: C4-C5-C6-C7 135°; C5-C6-C7-O8 105°; C6-C7-N9-C10 -175°; C7-N9-C11-O12 -83°; N9-C11-O12-C13 168° | 0.0
2: C4-C5-C6-C7 135°; C5-C6-C7-O8 105°; C6-C7-N9-C10 -174°; C7-N9-C11-O12 -83°; N9-C11-O12-C13 168° | 0.1
3: C4-C5-C6-C7 38°; C5-C6-C7-O8 -108°; C6-C7-N9-C10 -11°; C7-N9-C11-O12 91°; N9-C11-O12-C13 170° | 4.5
4: C4-C5-C6-C7 138°; C5-C6-C7-O8 106°; C6-C7-N9-C10 11°; C7-N9-C11-O12 -92°; N9-C11-O12-C13 -174° | 4.6
5: C4-C5-C6-C7 -42°; C5-C6-C7-O8 103°; C6-C7-N9-C10 -11°; C7-N9-C11-O12 95°; N9-C11-O12-C13 178° | 5.1

**NC(=O)CC(=O)C(=O)CCC(=O)O**

1: H14-N1-C2-O3 -5°; N1-C2-C4-C5 -18°; C2-C4-C5-O6 12°; C4-C5-C7-O8 26°; C5-C7-C9-C10 126°; hydrogen bond N1-H···O6 1.98 Å | 0.0
2: H14-N1-C2-O3 9°; N1-C2-C4-C5 75°; C2-C4-C5-O6 100°; C4-C5-C7-O8 -12°; C5-C7-C9-C10 -166°; hydrogen bond N1-H···O8 2.18 Å | 1.2
3: H14-N1-C2-O3 6°; N1-C2-C4-C5 164°; C2-C4-C5-O6 122°; C4-C5-C7-O8 -23°; C5-C7-C9-C10 174° | 1.3
4: H14-N1-C2-O3 -178°; N1-C2-C4-C5 71°; C2-C4-C5-O6 93°; C4-C5-C7-O8 10°; C5-C7-C9-C10 169°; hydrogen bond N1-H···O8 2.11 Å | 1.9
5: H14-N1-C2-O3 15°; N1-C2-C4-C5 90°; C2-C4-C5-O6 114°; C4-C5-C7-O8 -20°; C5-C7-C9-C10 -45°; hydrogen bond N1-H···O8 2.21 Å | 2.0

**C=C[C@@H](Cc1ccccc1)OC/C=C/CN**

1: C1-C2-C3-C4 120°; C2-C3-C4-C5 -174°; C3-C4-C5-C6 87°; C2-C3-O11-C12 74°; C3-O11-C12-C13 81° | 0.0
2: C1-C2-C3-C4 114°; C2-C3-C4-C5 -66°; C3-C4-C5-C6 98°; C2-C3-O11-C12 67°; C3-O11-C12-C13 178° | 5.9
3: C1-C2-C3-C4 121°; C2-C3-C4-C5 -173°; C3-C4-C5-C6 94°; C2-C3-O11-C12 77°; C3-O11-C12-C13 -179° | 5.9
4: C1-C2-C3-C4 113°; C2-C3-C4-C5 -66°; C3-C4-C5-C6 -78°; C2-C3-O11-C12 69°; C3-O11-C12-C13 178° | 6.6
5: C1-C2-C3-C4 113°; C2-C3-C4-C5 -67°; C3-C4-C5-C6 -76°; C2-C3-O11-C12 70°; C3-O11-C12-C13 -180° | 6.7